Conformers (calculated, gas phase, atoms numbered as in the SMILES, hydrogens last, from a machine-learned potential, ±0.1 kcal/mol):

**CC(=O)C/C(C)=N\O**

conformer: shape | relative energy (kcal/mol)
1: C1-C2-C4-C5 88°; C2-C4-C5-C6 81°; C5-N7-O8-H17 -177° | 0.00
2: C1-C2-C4-C5 142°; C2-C4-C5-C6 104°; C5-N7-O8-H17 179° | 0.46
3: C1-C2-C4-C5 -26°; C2-C4-C5-C6 114°; C5-N7-O8-H17 -179° | 1.05

**COC(=O)c1cc(Cl)[nH]n1**

1: C1-O2-C3-O4 0°; O2-C3-C5-C6 180° | 0.00
2: C1-O2-C3-O4 0°; O2-C3-C5-C6 1° | 0.74
3: C1-O2-C3-O4 170°; O2-C3-C5-C6 164° | 7.66

**O=C(C[C@@H]1CCCN1CO)[C@@H]1CCCNC1**

1: O1-C2-C3-C4 -12°; C2-C3-C4-C5 -64°; C7-N8-C9-O10 -159°; N8-C9-O10-H28 50°; O1-C2-C11-C12 89°; C2 on C11 equatorial | 0.00
2: O1-C2-C3-C4 73°; C2-C3-C4-C5 -70°; C7-N8-C9-O10 69°; N8-C9-O10-H28 -74°; O1-C2-C11-C12 6°; C2 on C11 equatorial | 0.03
3: O1-C2-C3-C4 125°; C2-C3-C4-C5 -59°; C7-N8-C9-O10 -70°; N8-C9-O10-H28 -53°; O1-C2-C11-C12 125°; C2 on C11 axial | 0.77
4: O1-C2-C3-C4 -73°; C2-C3-C4-C5 76°; C7-N8-C9-O10 -169°; N8-C9-O10-H28 57°; O1-C2-C11-C12 28°; C2 on C11 equatorial | 1.58
5: O1-C2-C3-C4 73°; C2-C3-C4-C5 175°; C7-N8-C9-O10 -75°; N8-C9-O10-H28 163°; O1-C2-C11-C12 109°; C2 on C11 axial | 1.72